A distorted molecule, calculated positions (Å), displacements from the relaxed shape (Å), forces (meV/Å, ±9) and work on the way back, half of force times distance (meV). Atoms in the order of the SMILES, hydrogens last

**CS[C@@H](O)CC(F)(F)F**

16
positions, displacements, forces, work
C -1.740 0.317 -2.252 0.000 0.000 0.000 6 27 -6 0
S -0.577 -0.857 -1.539 0.000 0.000 0.000 50 -38 -11 0
C -0.079 0.110 -0.090 0.000 0.000 0.000 -186 76 99 0
O -1.151 0.383 0.776 0.000 0.000 0.000 105 -25 -151 0
C 1.064 -0.646 0.577 0.000 0.000 0.000 -774 -132 681 0
C 1.616 0.047 1.797 0.000 0.000 0.000 -472 432 1926 0
F 0.545 -0.032 3.160 -0.248 -0.019 0.315 3221 184 -3982 1028
F 1.875 1.338 1.563 0.000 0.000 0.000 -698 -1052 869 0
F 2.769 -0.525 2.173 0.000 0.000 0.000 -1439 440 411 0
H -2.182 -0.162 -3.120 0.000 0.000 0.000 4 -11 -2 0
H -1.225 1.222 -2.566 0.000 0.000 0.000 5 -1 -4 0
H -2.518 0.559 -1.535 0.000 0.000 0.000 -5 0 21 0
H 0.269 1.084 -0.428 0.000 0.000 0.000 3 9 -10 0
H -1.538 -0.456 1.045 0.000 0.000 0.000 23 18 73 0
H 1.884 -0.757 -0.129 0.000 0.000 0.000 156 81 115 0
H 0.741 -1.641 0.883 0.000 0.000 0.000 1 -6 -27 0

Sum of the work: 1028 meV. Energy above the relaxed shape: 1516 meV